A distorted molecule: calculated forces (kcal/mol/Å, ±0.2) and positions (Å); atoms in the order of the SMILES, hydrogens last

C=C(C)c1ccnc(CC)n1

Energy above the relaxed shape: 105.8 kcal/mol

23
forces, positions
C -27.4 151.2 -77.7 0.816 -0.791 2.688
C 2.1 -85.0 -13.1 0.423 -1.369 1.581
C -72.2 -10.4 -41.9 0.497 -2.905 1.648
C 37.3 -131.7 38.9 0.088 -0.775 0.216
C 5.1 372.2 -65.2 -0.019 -1.730 -0.830
C -46.7 -184.8 -18.4 -0.160 -0.846 -2.102
N 10.4 37.5 -31.3 -0.251 0.406 -2.143
C -16.1 60.9 -66.6 0.073 1.059 -1.024
C 121.3 -34.9 48.4 -0.010 2.571 -1.188
C -10.0 144.0 -10.2 -1.365 2.952 -0.830
N 12.3 40.4 75.4 0.227 0.497 0.081
H 14.2 -18.4 41.8 0.985 -1.207 3.608
H 12.8 -56.5 46.8 0.749 0.395 2.383
H 15.0 6.2 36.2 0.679 -3.374 2.571
H 8.3 2.5 -10.6 1.166 -3.371 0.945
H 30.1 15.8 -2.7 -0.541 -3.362 1.425
H -13.5 -240.9 10.0 -0.078 -2.629 -0.778
H 28.9 42.0 60.6 -0.503 -1.483 -3.127
H -50.6 -20.1 -32.4 0.843 3.015 -0.444
H -25.8 -2.5 14.7 0.405 2.837 -2.191
H 8.2 -16.9 -28.9 -1.727 2.889 0.227
H -13.0 -11.4 15.7 -2.020 2.779 -1.682
H -30.7 -59.2 10.4 -1.159 4.184 -0.946